## Geometry (computed, isolated molecules, Å, at the energy minimum)

14
C5H6F2O
H 0.8913 1.7954 2.2393
H -2.0649 -1.0163 -2.6528
H -1.3483 0.6260 -2.1708
H 1.4581 -0.7490 -0.3331
C -0.5190 -1.0564 -1.2302
C 0.9052 0.7537 1.9202
F 0.4793 -0.0172 2.9548
C -1.3607 -0.4492 -2.0635
F 2.1869 0.4153 1.6548
H -1.0408 0.5677 0.9465
H -0.5139 -2.1348 -1.1318
O 0.4453 1.0994 -0.4757
C 0.4613 -0.3301 -0.3934
C 0.0203 0.4955 0.7357
SMILES: C=C[C@H]1O[C@@H]1C(F)F

45
C12H21FN6O4S
H 1.3674 2.4211 1.0201
O -4.4930 0.1619 -1.3132
C 0.8877 -0.7200 0.4737
C -4.5949 -1.0183 -0.6096
C 0.6518 0.3992 -0.5992
C -1.6027 1.5553 -0.7534
H 3.5405 -2.3505 1.6437
N -1.9468 -1.9687 1.4950
C 2.5272 -1.9653 1.7325
H 2.1458 -1.7016 -1.5684
N 2.2089 -1.2539 0.4952
F 0.3558 -0.1752 -1.8029
H -1.6498 0.5129 1.6098
O -0.0065 -1.8418 0.1531
C 0.4583 -0.0495 1.7727
H -0.5832 1.8733 1.8858
O 2.8198 3.3983 -0.0635
H 2.4969 -1.2971 2.5886
N -2.1646 -1.3932 -0.6524
H -4.8929 -1.7923 -1.3118
H 3.2692 3.8116 0.6746
H -4.0720 0.8495 -0.7699
S 3.1699 0.8908 -1.8589
H 2.0178 -3.1167 -0.5113
H 1.8508 -2.8082 1.9100
H -5.2837 -0.9857 0.2353
C 2.4927 -2.1414 -0.6409
C 2.2273 2.1948 0.3851
N -0.5267 1.0773 -0.0635
H 1.2833 2.1845 -1.4918
C 1.7681 1.4403 -0.8545
C -0.6643 0.9098 1.3837
H 1.3091 0.4843 2.1887
H 3.5714 -2.2788 -0.7031
H 2.9365 1.5825 0.9482
N -3.2212 -1.7436 1.2690
C -1.5564 1.6735 -2.2488
O -2.6149 1.8646 -0.1267
H -0.5729 1.9223 -2.6340
H 0.1201 -0.7894 2.4932
H 3.7499 0.1745 -0.8900
N -3.3165 -1.4107 -0.0045
H -2.2774 2.4326 -2.5346
H -1.8593 0.7172 -2.6721
C -1.3265 -1.7299 0.3213
SMILES: CC(=O)N1CC[C@](Oc2nnn(CO)n2)(N(C)C)[C@]1(F)[C@H](S)CO

45
C12H21FN6O4S
C -0.8734 1.9214 0.7261
N 0.3144 0.9150 -2.6794
N -0.6752 0.9818 1.8288
F -1.8848 -0.9815 1.8578
H -3.2202 -2.4287 -1.1125
C -2.8753 -1.4321 -0.8438
C 0.6674 -2.6149 1.2307
H 0.2202 -2.0759 -1.9181
H 1.4011 -3.1734 1.8076
H -1.4911 2.7487 1.0614
H -3.2081 -0.7348 -1.6210
H 3.0192 3.3453 -3.6980
C 3.3958 2.5179 -3.0999
C -0.6922 -0.3854 1.4165
H -1.0637 -2.9383 0.5164
H -1.4809 1.4363 -1.3347
H -3.3269 -1.1642 0.1046
C 0.4396 -1.2880 1.9716
H -1.0487 -1.2242 -2.8224
N 2.2183 1.8117 -2.6154
H 3.8632 1.4921 -4.6624
O 0.5547 -0.1919 -0.5599
H 2.3525 -0.2801 0.9590
O 4.2523 1.6828 -3.8055
H 0.1160 -1.5534 2.9772
N -1.4173 -1.4809 -0.7291
O -0.5120 2.7070 3.2502
C -0.5829 0.5642 4.2804
H -1.2403 -0.2872 4.1277
C -1.5392 1.0526 -0.3216
C -0.8507 -1.9229 -2.0052
C -0.8187 -0.2808 -0.1485
O -0.4856 -3.4121 1.1357
S 2.0290 -0.4590 2.2430
C 0.9674 0.6135 -1.5374
H 0.4275 0.2095 4.4783
H -1.3073 -2.8818 -2.2415
C -0.5691 1.5007 3.1011
H 0.0827 2.3302 0.3912
N 2.1740 1.1581 -1.4621
H 1.1046 -2.4159 0.2489
H 3.9266 2.8754 -2.2253
H -2.5840 0.9132 -0.0559
N 1.1354 1.6890 -3.3525
H -0.9144 1.1409 5.1378
SMILES: CC(=O)N1CC[C@](Oc2nnn(CO)n2)(N(C)C)[C@@]1(F)[C@H](S)CO

22
C6H13NOS
C 0.5028 -1.5858 -0.0954
H 1.5256 -0.9545 2.6865
H 0.7140 -2.2644 3.5560
C 1.3044 -0.2905 -0.1497
C -0.8836 1.6252 -1.5102
H 1.6033 -0.1194 -1.1849
H 1.8262 -2.6499 2.2339
S -0.3368 -1.9194 1.4715
N -0.7536 1.0900 -0.2703
H 1.1394 -2.4365 -0.3388
C 1.0779 -1.9409 2.5841
H 0.3779 0.8572 1.4265
H -0.3018 -1.5613 -0.8302
H 1.1275 1.8269 0.1510
H 2.2215 -0.3897 0.4342
H -1.5562 0.6968 0.1860
H -2.2966 1.4734 -3.0876
H -2.9955 1.0926 -1.4968
C -2.2955 1.7306 -2.0328
C 0.5441 0.9307 0.3534
H -2.6222 2.7646 -1.9385
O 0.0768 2.0244 -2.1480
SMILES: CSCCCNC(C)=O